# Conformers of CC[C@@]1([P@](C)CC(=O)O)C[C@H]1OC, computed (gas phase, atoms numbered as in the SMILES, hydrogens last, ±0.4 kJ/mol)

conformer,shape,ΔE (kJ/mol)
1,C1-C2-C3-P4 62°; C2-C3-P4-C5 174°; C3-P4-C6-C7 46°; P4-C6-C7-O8 77°; C6-C7-O9-H24 178°,0.0
2,C1-C2-C3-P4 61°; C2-C3-P4-C5 172°; C3-P4-C6-C7 41°; P4-C6-C7-O8 -97°; C6-C7-O9-H24 -180°,2.9
3,C1-C2-C3-P4 -150°; C2-C3-P4-C5 61°; C3-P4-C6-C7 -72°; P4-C6-C7-O8 95°; C6-C7-O9-H24 177°,4.1
4,C1-C2-C3-P4 -148°; C2-C3-P4-C5 57°; C3-P4-C6-C7 -169°; P4-C6-C7-O8 103°; C6-C7-O9-H24 179°,10.2